Conformers (computed, isolated molecules, atoms numbered as in the SMILES, hydrogens last, ±0.1 kcal/mol):

COc1ccc(/C=C/C=C/C=C\S)cc1:

conformer: shape | energy above the lowest (kcal/mol)
1: C1-O2-C3-C4 -1°; C5-C6-C7-C8 179°; C7-C8-C9-C10 180°; C9-C10-C11-C12 179°; C11-C12-S13-H27 171° | 0.00
2: C1-O2-C3-C4 -1°; C5-C6-C7-C8 4°; C7-C8-C9-C10 -180°; C9-C10-C11-C12 -179°; C11-C12-S13-H27 -172° | 0.18
3: C1-O2-C3-C4 -179°; C5-C6-C7-C8 1°; C7-C8-C9-C10 -180°; C9-C10-C11-C12 -179°; C11-C12-S13-H27 2° | 0.51
4: C1-O2-C3-C4 -180°; C5-C6-C7-C8 -172°; C7-C8-C9-C10 -179°; C9-C10-C11-C12 -178°; C11-C12-S13-H27 6° | 0.73

COc1ccc(/C=C/C=C\C=C/S)cc1:

1: C1-O2-C3-C4 -1°; C5-C6-C7-C8 -179°; C7-C8-C9-C10 -179°; C9-C10-C11-C12 -177°; C11-C12-S13-H27 -169° | 0.00
2: C1-O2-C3-C4 179°; C5-C6-C7-C8 -176°; C7-C8-C9-C10 -179°; C9-C10-C11-C12 -177°; C11-C12-S13-H27 -170° | 0.21
3: C1-O2-C3-C4 180°; C5-C6-C7-C8 2°; C7-C8-C9-C10 180°; C9-C10-C11-C12 -174°; C11-C12-S13-H27 7° | 0.53
4: C1-O2-C3-C4 0°; C5-C6-C7-C8 2°; C7-C8-C9-C10 -179°; C9-C10-C11-C12 -174°; C11-C12-S13-H27 9° | 0.73
5: C1-O2-C3-C4 0°; C5-C6-C7-C8 17°; C7-C8-C9-C10 177°; C9-C10-C11-C12 -54°; C11-C12-S13-H27 -3° | 1.70